Bonds broken and formed, calculated (isolated molecules, 298.15 K, bond dissociation enthalpies in kJ/mol, ±2 kJ/mol)

CCc1nnno1 + hydrogen peroxide (OO) → OCCc1nnno1 + water (O); broken C-H in CCc1nnno1 430, O-O in hydrogen peroxide (OO) 210; formed C-O in OCCc1nnno1 406, H-O in water (O) 496; ΔH 640 - 902 = -262 kJ/mol

CCc1noc(O)n1 + hydrogen sulfide (S) → CCS + Oc1ncno1; broken C-C in CCc1noc(O)n1 470, S-H in hydrogen sulfide (S) 380; formed C-S in CCS 311, C-H in Oc1ncno1 496; ΔH 850 - 807 = 43 kJ/mol